# Vibrations (computed, isolated molecules, harmonic)

## CC(=O)N/C(=N\O)c1ccc(C#C/C=N/O)nc1F, C11H9FN4O3

Harmonic vibrations (cm^-1): 23, 35, 46, 47, 61, 78, 90, 96, 140, 144, 171, 189, 211, 242, 289, 311, 332, 364, 376, 406, 430, 436, 458, 469, 487, 503, 543, 572, 595, 615, 638, 667, 685, 691, 730, 775, 798, 856, 935, 941, 959, 986, 1003, 1004, 1019, 1060, 1081, 1118, 1156, 1245, 1262, 1281, 1290, 1323, 1341, 1403, 1418, 1437, 1453, 1475, 1495, 1507, 1528, 1604, 1641, 1656, 1685, 1788, 2286, 3054, 3128, 3144, 3175, 3211, 3226, 3624, 3838, 3855
Zero-point energy: 516 kJ/mol
Entropy at 298.15 K (vibrations below 60 cm^-1 counted as 60): 592.2 J/(mol K)
Rotational constants (GHz): 0.956, 0.135, 0.125

## C[C@H]1NCOC[C@H]1C=O, C6H11NO2

Harmonic vibrations (cm^-1): 35, 108, 185, 224, 237, 304, 326, 404, 413, 457, 528, 607, 680, 804, 843, 893, 917, 963, 973, 1008, 1064, 1077, 1110, 1129, 1164, 1202, 1226, 1278, 1285, 1296, 1342, 1371, 1377, 1395, 1419, 1424, 1432, 1486, 1502, 1507, 1509, 1514, 1769, 2940, 2985, 3006, 3015, 3039, 3070, 3105, 3113, 3138, 3142, 3524
Zero-point energy: 454 kJ/mol
Entropy at 298.15 K (vibrations below 60 cm^-1 counted as 60): 382.5 J/(mol K)
Rotational constants (GHz): 2.259, 1.537, 1.086

## C[C@H]1NCOC[C@@H]1C=O, C6H11NO2

Harmonic vibrations (cm^-1): 69, 118, 184, 224, 231, 304, 340, 387, 415, 455, 506, 627, 707, 776, 857, 903, 914, 936, 988, 1010, 1046, 1094, 1112, 1142, 1179, 1204, 1232, 1249, 1279, 1332, 1338, 1368, 1384, 1408, 1415, 1418, 1430, 1492, 1501, 1507, 1511, 1517, 1772, 2912, 2980, 3014, 3019, 3032, 3049, 3100, 3114, 3141, 3146, 3509
Zero-point energy: 454 kJ/mol
Entropy at 298.15 K (vibrations below 60 cm^-1 counted as 60): 381.1 J/(mol K)
Rotational constants (GHz): 2.471, 1.440, 1.011

## CP(C)C1NCCN1, C5H13N2P

Harmonic vibrations (cm^-1): 63, 101, 130, 134, 171, 182, 231, 284, 314, 366, 607, 695, 725, 740, 779, 829, 831, 846, 879, 910, 930, 958, 972, 976, 1047, 1090, 1092, 1131, 1200, 1252, 1317, 1317, 1326, 1327, 1336, 1353, 1455, 1463, 1468, 1472, 1479, 1486, 1509, 1523, 3004, 3031, 3033, 3058, 3068, 3105, 3119, 3120, 3126, 3140, 3140, 3473, 3473
Zero-point energy: 486 kJ/mol
Entropy at 298.15 K (vibrations below 60 cm^-1 counted as 60): 406.1 J/(mol K)
Rotational constants (GHz): 3.263, 1.146, 0.929

## C=C/C=C\[C@H](C=O)NC(C)=O, C8H11NO2

Harmonic vibrations (cm^-1): 36, 40, 61, 83, 106, 117, 155, 189, 224, 290, 340, 394, 402, 480, 488, 599, 631, 644, 690, 733, 812, 858, 932, 936, 985, 987, 1008, 1021, 1039, 1060, 1061, 1180, 1188, 1249, 1268, 1295, 1334, 1348, 1400, 1407, 1407, 1474, 1480, 1493, 1536, 1640, 1699, 1739, 1776, 2976, 3059, 3067, 3141, 3145, 3147, 3154, 3166, 3191, 3244, 3616
Zero-point energy: 468 kJ/mol
Entropy at 298.15 K (vibrations below 60 cm^-1 counted as 60): 466.9 J/(mol K)
Rotational constants (GHz): 1.277, 0.784, 0.528